Conformers (computed, isolated molecules, atoms numbered as in the SMILES, hydrogens last, machine-learned potential, ±0.4 kJ/mol)

C=CC/C=C/c1cccc(CC)c1:

conformer: shape, ΔE (kJ/mol)
1: C1-C2-C3-C4 117°; C2-C3-C4-C5 117°; C4-C5-C6-C7 10°; C9-C10-C11-C12 91°, 0.00
2: C1-C2-C3-C4 -117°; C2-C3-C4-C5 -117°; C4-C5-C6-C7 166°; C9-C10-C11-C12 -94°, 0.02
3: C1-C2-C3-C4 -118°; C2-C3-C4-C5 -118°; C4-C5-C6-C7 -171°; C9-C10-C11-C12 -81°, 0.04
4: C1-C2-C3-C4 -118°; C2-C3-C4-C5 -119°; C4-C5-C6-C7 9°; C9-C10-C11-C12 -87°, 0.08
5: C1-C2-C3-C4 -11°; C2-C3-C4-C5 116°; C4-C5-C6-C7 7°; C9-C10-C11-C12 91°, 0.53

C=CC/C=C\c1cccc(CC)c1:

1: C1-C2-C3-C4 10°; C2-C3-C4-C5 -104°; C4-C5-C6-C7 -143°; C9-C10-C11-C12 -100°, 0.00
2: C1-C2-C3-C4 9°; C2-C3-C4-C5 -105°; C4-C5-C6-C7 -142°; C9-C10-C11-C12 -86°, 0.01
3: C1-C2-C3-C4 -128°; C2-C3-C4-C5 110°; C4-C5-C6-C7 140°; C9-C10-C11-C12 -94°, 2.28

C=CC/C=C/c1cccc(N(C)C)c1:

1: C1-C2-C3-C4 -116°; C2-C3-C4-C5 -117°; C4-C5-C6-C7 164°; C9-C10-N11-C12 -165°, 0.00
2: C1-C2-C3-C4 -117°; C2-C3-C4-C5 -117°; C4-C5-C6-C7 3°; C9-C10-N11-C12 18°, 0.03
3: C1-C2-C3-C4 -117°; C2-C3-C4-C5 -117°; C4-C5-C6-C7 -10°; C9-C10-N11-C12 20°, 0.06
4: C1-C2-C3-C4 -117°; C2-C3-C4-C5 -118°; C4-C5-C6-C7 -168°; C9-C10-N11-C12 19°, 0.11
5: C1-C2-C3-C4 10°; C2-C3-C4-C5 -116°; C4-C5-C6-C7 168°; C9-C10-N11-C12 -20°, 0.56

C=CC/C=C\c1cccc(N(C)C)c1:

1: C1-C2-C3-C4 10°; C2-C3-C4-C5 -104°; C4-C5-C6-C7 -142°; C9-C10-N11-C12 164°, 0.00
2: C1-C2-C3-C4 -10°; C2-C3-C4-C5 106°; C4-C5-C6-C7 -40°; C9-C10-N11-C12 165°, 3.01
3: C1-C2-C3-C4 131°; C2-C3-C4-C5 -109°; C4-C5-C6-C7 -134°; C9-C10-N11-C12 -153°, 3.45
4: C1-C2-C3-C4 -118°; C2-C3-C4-C5 -109°; C4-C5-C6-C7 -137°; C9-C10-N11-C12 19°, 4.49